# Torsional energies, computed (isolated molecules, the rest relaxed at each angle, atoms numbered as in the SMILES, hydrogens last, ±0.1 kcal/mol)

## c1csc(-c2cc[nH]n2)c1

S3-C4-C5-C6 angle (degrees): torsional energy (kcal/mol)
-150: 0.5
-120: 2.1
-90: 3.5
-60: 2.2
-30: 0.8
0: 0.4
30: 0.8
60: 2.2
90: 3.5
120: 2.1
150: 0.5
180: 0.0

## O=C1NC(=O)[C@@H](C(F)F)N1

C4-C6-C7-F8 angle (degrees): torsional energy (kcal/mol)
-150: 4.7
-120: 6.2
-90: 4.0
-60: 3.6
-30: 6.2
0: 6.6
30: 2.5
60: 0.0
90: 1.9
120: 3.9
150: 2.5
180: 1.8